## Computed electron affinities of radicals (gas phase, 298.15 K, ±0.02 eV)

radical	anion	electron affinity (eV)
O=S(=O)(c1nncc2ccccc12)C1CCNC2[N]CCC2CC1	O=S(=O)(c1nncc2ccccc12)C1CCNC2[N-]CCC2CC1	1.152
O=S(=O)(c1nncc2ccccc12)C1CC[N]C2NCCC2CC1	O=S(=O)(c1nncc2ccccc12)C1CC[N-]C2NCCC2CC1	1.586
CCCC(C)[CH]C=O	CCCC(C)[CH-]C=O	1.871
O=S(=O)([C]1CCNC2NCCC2CC1)c1nncc2ccccc12	O=S(=O)(c1nncc2ccccc12)[C-]1CCNC2NCCC2CC1	2.165
[CH2]C(=O)CCC=C[N+](=O)[O-]	[CH2-]C(=O)CCC=C[N+](=O)[O-]	2.350
CC(=O)[CH]CC=C[N+](=O)[O-]	CC(=O)[CH-]CC=C[N+](=O)[O-]	2.428
NC(=S)C[CH]C(=O)O	NC(=S)C[CH-]C(=O)O	2.518
[CH2]C(=O)CC=[O+][O-]	[CH2-]C(=O)CC=[O+][O-]	2.542
CC(=O)[CH]C=[O+][O-]	CC(=O)[CH-]C=[O+][O-]	2.546
[NH]C(=S)CCC(=O)O	[NH-]C(=S)CCC(=O)O	3.631
NC(=S)CCC([O])=O	NC(=S)CCC(=O)[O-]	4.252